Tautomers, computed (gas phase, 298.15 K, ±0.5 kcal/mol)

tautomer A: tautomer B | ΔH (A to B) (kcal/mol) | ΔG (A to B) (kcal/mol)
- C=C(O)NC1CNCCO1: CC(=O)NC1CNCCO1 | -25.9 | -26.4
- CC(O)=NC1CNCCO1: CC(=O)NC1CNCCO1 | -9.3 | -9.8
- CC(C)(C)C1CC=C(O)C(c2ccccc2)C1: CC(C)(C)C1CCC(=O)C(c2ccccc2)C1 | -8.1 | -8.4
- CC(C)(C)C1CCC(O)=C(c2ccccc2)C1: CC(C)(C)C1CCC(=O)C(c2ccccc2)C1 | -4.7 | -5.1
- C=C(O)CC(C)C=CO: CC(=O)CC(C)CC=O | -20.2 | -20.6
- C=C(O)CC(C)CC=O: CC(=O)CC(C)CC=O | -10.8 | -12.2
- CC(=O)CC(C)C=CO: CC(=O)CC(C)CC=O | -8.6 | -9.2
- CC(O)=CC(C)CC=O: CC(=O)CC(C)CC=O | -11.5 | -11.5
- COc1ccc(COC(S)=C[Si](C)(C)C)cc1: COc1ccc(COC(=S)C[Si](C)(C)C)cc1 | -15.7 | -15.0
- N#Cc1nc(=N)cc(O)[nH]1: N#Cc1nc(N)cc(O)n1 | -27.1 | -26.6
- N#CC1=NC(=O)CC(N)=N1: N#Cc1nc(N)cc(O)n1 | -18.7 | -18.0
- N#CCC(=O)CC=Cc1ccccc1: N#CCC(=O)C=CCc1ccccc1 | 1.0 | 1.0
- N#CCC(O)=CC=Cc1ccccc1: N#CCC(=O)C=CCc1ccccc1 | -3.9 | -3.9
- N#CC=C(O)CC=Cc1ccccc1: N#CCC(=O)C=CCc1ccccc1 | -2.5 | -2.9
- N#CC=C(O)C=CCc1ccccc1: N#CCC(=O)C=CCc1ccccc1 | -1.4 | -1.8
- CC(C)=C1NC(Cl)=CO1: CC(C)c1nc(Cl)co1 | -25.4 | -24.6
- CC(O)=Nc1cscc1C1CC1: CC(=O)Nc1cscc1C1CC1 | -11.7 | -12.3
- C=C(O)Nc1cscc1C1CC1: CC(=O)Nc1cscc1C1CC1 | -25.0 | -25.4